Enthalpies of isomers (calculated, isolated molecules, 298.15 K, from a machine-learned potential, ±1.2 kJ/mol)

C15H17NO2:

| isomer | relative enthalpy (kJ/mol) |
| --- | --- |
| O=[N+]([O-])c1ccc(/C=C/[C@@H]2C[C@H]2C2CCC2)cc1 | 0 |
| O=[N+]([O-])c1ccc(/C=C/[C@@H]2C[C@@H]2C2CCC2)cc1 | 4 |
| O=[N+]([O-])c1ccc(/C=C\[C@@H]2C[C@H]2C2CCC2)cc1 | 5 |
| O=[N+]([O-])c1ccc(/C=C\[C@@H]2C[C@@H]2C2CCC2)cc1 | 9 |

C13H12F3NO:

| isomer | relative enthalpy (kJ/mol) |
| --- | --- |
| C=C(C)[C@@H]1NC(=O)[C@H]1c1ccc(C(F)(F)F)cc1 | 0 |
| C=C(C)[C@@H]1NC(=O)[C@@H]1c1ccc(C(F)(F)F)cc1 | 0 |

C5H8BrNO:

| isomer | relative enthalpy (kJ/mol) |
| --- | --- |
| C/N=C(\CBr)C(C)=O | 0 |
| C/N=C(/CBr)C(C)=O | 15 |

C17H21F2NO3Si:

| isomer | relative enthalpy (kJ/mol) |
| --- | --- |
| Cc1cccc(/C(=C\C(=O)O/C=C\[Si](C)(C)C)C(N)=O)c1C(F)F | 1 |
| Cc1cccc(/C(=C/C(=O)O/C=C\[Si](C)(C)C)C(N)=O)c1C(F)F | 11 |
| Cc1cccc(/C(=C/C(=O)O/C=C/[Si](C)(C)C)C(N)=O)c1C(F)F | 11 |
| Cc1cccc(/C(=C\C(=O)O/C=C/[Si](C)(C)C)C(N)=O)c1C(F)F | 0 |